## Geometry of C[SiH2]OCc1ccncc1, C7H11NOSi, computed (gas phase, Å, at the energy minimum)

Rotational constants (GHz): 3.597, 0.484, 0.431

21
C7H11NOSi
C -0.83 3.69 -0.61
Si -1.73 2.11 -0.31
O -0.59 0.92 -0.23
C -0.94 -0.42 0.00
C 0.29 -1.27 0.18
C 0.16 -2.64 0.41
C 1.31 -3.40 0.57
N 2.55 -2.90 0.52
C 2.65 -1.59 0.30
C 1.57 -0.74 0.12
H -0.27 3.65 -1.54
H -1.53 4.53 -0.67
H -0.13 3.90 0.20
H -2.68 1.81 -1.40
H -2.49 2.14 0.96
H -1.53 -0.81 -0.84
H -1.56 -0.51 0.90
H -0.81 -3.11 0.47
H 1.23 -4.47 0.75
H 3.66 -1.20 0.26
H 1.71 0.31 -0.06